Conformers (computed, isolated molecules, atoms numbered as in the SMILES, hydrogens last, machine-learned potential, ±0.004 eV)

CC(=O)Nc1cocc1-c1ccccc1

conformer	shape	energy above the lowest (eV)
1	C1-C2-N4-C5 -176°; C2-N4-C5-C6 -1°; C8-C9-C10-C11 47°	0.000
2	C1-C2-N4-C5 7°; C2-N4-C5-C6 -117°; C8-C9-C10-C11 36°	0.132
3	C1-C2-N4-C5 1°; C2-N4-C5-C6 -28°; C8-C9-C10-C11 136°	0.165
4	C1-C2-N4-C5 -173°; C2-N4-C5-C6 -118°; C8-C9-C10-C11 -136°	0.191

CC(=O)Nc1cocc1C

conformer	shape	energy above the lowest (eV)
1	C1-C2-N4-C5 177°; C2-N4-C5-C6 2°	0.000
2	C1-C2-N4-C5 -180°; C2-N4-C5-C6 -124°	0.096
3	C1-C2-N4-C5 10°; C2-N4-C5-C6 -101°	0.121
4	C1-C2-N4-C5 1°; C2-N4-C5-C6 -1°	0.140
5	C1-C2-N4-C5 0°; C2-N4-C5-C6 9°	0.140